**Computed conformers (isolated molecules, atoms numbered as in the SMILES, hydrogens last, from a machine-learned potential, ±0.004 eV)**

OCCOB(O)[C@]1(S)C[C@@H](Br)C[C@H](OC(F)(F)F)C1:

{"conformer": "1", "shape": "H20-O1-C2-C3 -161°; O1-C2-C3-O4 77°; C2-C3-O4-B5 -83°; C3-O4-B5-O6 15°; O4-B5-O6-H25 14°; B5 on C7 axial; S8 on C7 equatorial; Br11 on C10 equatorial; O14 on C13 axial; hydrogen bond O6-H···O1 1.86 Å", "relative_energy_ev": 0.000}
{"conformer": "2", "shape": "H20-O1-C2-C3 -170°; O1-C2-C3-O4 67°; C2-C3-O4-B5 -109°; C3-O4-B5-O6 -10°; O4-B5-O6-H25 -180°; B5 on C7 equatorial; S8 on C7 axial; Br11 on C10 axial; O14 on C13 equatorial", "relative_energy_ev": 0.269}
{"conformer": "3", "shape": "H20-O1-C2-C3 -72°; O1-C2-C3-O4 -66°; C2-C3-O4-B5 162°; C3-O4-B5-O6 -5°; O4-B5-O6-H25 7°; B5 on C7 equatorial; S8 on C7 axial; Br11 on C10 axial; O14 on C13 equatorial", "relative_energy_ev": 0.462}
{"conformer": "4", "shape": "H20-O1-C2-C3 75°; O1-C2-C3-O4 178°; C2-C3-O4-B5 -168°; C3-O4-B5-O6 -5°; O4-B5-O6-H25 176°", "relative_energy_ev": 0.473}

OCCOB(O)[C@]1(S)C[C@@H](Br)C[C@@H](OC(F)(F)F)C1:

{"conformer": "1", "shape": "H20-O1-C2-C3 -164°; O1-C2-C3-O4 79°; C2-C3-O4-B5 -78°; C3-O4-B5-O6 7°; O4-B5-O6-H25 19°; B5 on C7 axial; S8 on C7 equatorial; Br11 on C10 equatorial; O14 on C13 equatorial; hydrogen bond O6-H···O1 1.86 Å", "relative_energy_ev": 0.000}
{"conformer": "2", "shape": "H20-O1-C2-C3 75°; O1-C2-C3-O4 -179°; C2-C3-O4-B5 -125°; C3-O4-B5-O6 -4°; O4-B5-O6-H25 175°; B5 on C7 axial; S8 on C7 equatorial; Br11 on C10 equatorial; O14 on C13 equatorial", "relative_energy_ev": 0.153}
{"conformer": "3", "shape": "H20-O1-C2-C3 -73°; O1-C2-C3-O4 178°; C2-C3-O4-B5 89°; C3-O4-B5-O6 0°; O4-B5-O6-H25 174°; B5 on C7 axial; S8 on C7 equatorial; Br11 on C10 equatorial; O14 on C13 equatorial", "relative_energy_ev": 0.293}
{"conformer": "4", "shape": "H20-O1-C2-C3 72°; O1-C2-C3-O4 65°; C2-C3-O4-B5 -171°; C3-O4-B5-O6 5°; O4-B5-O6-H25 -5°", "relative_energy_ev": 0.619}

OCCOB(O)[C@H]1C[C@H]2O[C@H](C(O)O)CC[C@]21O:

{"conformer": "1", "shape": "H19-O1-C2-C3 44°; O1-C2-C3-O4 -56°; C2-C3-O4-B5 -99°; C3-O4-B5-O6 -8°; O4-B5-O6-H24 -179°; hydrogen bond O1-H···O4 2.27 Å; hydrogen bond O14-H···O10 2.12 Å; hydrogen bond O18-H···O13 1.97 Å", "relative_energy_ev": 0.000}
{"conformer": "2", "shape": "H19-O1-C2-C3 178°; O1-C2-C3-O4 178°; C2-C3-O4-B5 164°; C3-O4-B5-O6 0°; O4-B5-O6-H24 177°; hydrogen bond O6-H···O10 1.89 Å; hydrogen bond O14-H···O10 2.20 Å", "relative_energy_ev": 0.115}
{"conformer": "3", "shape": "H19-O1-C2-C3 -55°; O1-C2-C3-O4 61°; C2-C3-O4-B5 -167°; C3-O4-B5-O6 -1°; O4-B5-O6-H24 177°", "relative_energy_ev": 0.179}
{"conformer": "4", "shape": "H19-O1-C2-C3 76°; O1-C2-C3-O4 179°; C2-C3-O4-B5 -174°; C3-O4-B5-O6 2°; O4-B5-O6-H24 0°; hydrogen bond O13-H···O10 2.11 Å; hydrogen bond O18-H···O14 1.97 Å", "relative_energy_ev": 0.201}
{"conformer": "5", "shape": "H19-O1-C2-C3 -85°; O1-C2-C3-O4 -81°; C2-C3-O4-B5 75°; C3-O4-B5-O6 -16°; O4-B5-O6-H24 -12°; hydrogen bond O6-H···O1 1.83 Å; hydrogen bond O18-H···O13 1.99 Å", "relative_energy_ev": 0.306}

OCCOB(O)[C@H]1C[C@H]2O[C@@H](C(O)O)CC[C@]21O:

{"conformer": "1", "shape": "H19-O1-C2-C3 -164°; O1-C2-C3-O4 78°; C2-C3-O4-B5 -84°; C3-O4-B5-O6 14°; O4-B5-O6-H24 16°; hydrogen bond O6-H···O1 1.88 Å; hydrogen bond O14-H···O10 2.13 Å", "relative_energy_ev": 0.000}
{"conformer": "2", "shape": "H19-O1-C2-C3 -169°; O1-C2-C3-O4 71°; C2-C3-O4-B5 -98°; C3-O4-B5-O6 179°; O4-B5-O6-H24 -1°", "relative_energy_ev": 0.079}
{"conformer": "3", "shape": "H19-O1-C2-C3 -55°; O1-C2-C3-O4 59°; C2-C3-O4-B5 -171°; C3-O4-B5-O6 -4°; O4-B5-O6-H24 -180°", "relative_energy_ev": 0.082}
{"conformer": "4", "shape": "H19-O1-C2-C3 -170°; O1-C2-C3-O4 69°; C2-C3-O4-B5 -110°; C3-O4-B5-O6 -8°; O4-B5-O6-H24 -178°; hydrogen bond O14-H···O10 2.17 Å", "relative_energy_ev": 0.150}
{"conformer": "5", "shape": "H19-O1-C2-C3 179°; O1-C2-C3-O4 -180°; C2-C3-O4-B5 176°; C3-O4-B5-O6 0°; O4-B5-O6-H24 1°", "relative_energy_ev": 0.237}